Calculated electron affinities of radicals (gas phase, 298.15 K, ±0.02 eV)

| radical | anion | electron affinity (eV) |
| --- | --- | --- |
| [NH]C(O)Cc1ncno1 | [NH-]C(O)Cc1ncno1 | 1.841 |
| NC([O])Cc1ncno1 | NC([O-])Cc1ncno1 | 2.638 |